Calculated bond strengths (gas phase, 298.15 K, some bonds left out, ±0.5 kcal/mol):

CC(C)(C)C1CC(O)C(=O)O1

| bond | radicals formed | bond dissociation enthalpy (kcal/mol) |
| --- | --- | --- |
| C-C | [CH3] + C[C](C)C1CC(O)C(=O)O1 | 87.9 |
| C-C | C[C](C)C + O=C1O[CH]CC1O | 87.9 |
| C-O | CC(C)(C)C1C[CH]C(=O)O1 + [OH] | 90.1 |
| C-H | [CH2]C(C)(C)C1CC(O)C(=O)O1 + [H] | 102.5 |
| C-H | CC(C)(C)[C]1CC(O)C(=O)O1 + [H] | 96.8 |
| C-H | CC(C)(C)C1[CH]C(O)C(=O)O1 + [H] | 100.6 |
| C-H | CC(C)(C)C1C[C](O)C(=O)O1 + [H] | 84.9 |
| O-H | CC(C)(C)C1CC([O])C(=O)O1 + [H] | 108.5 |

CC(=O)NC1CCN(NC(C)=O)C1

| bond | radicals formed | bond dissociation enthalpy (kcal/mol) |
| --- | --- | --- |
| C-C | [CH3] + CC(=O)NN1CCC(N[C]=O)C1 | 87.7 |
| C-N | C[C]=O + CC(=O)NN1CCC([NH])C1 | 96.7 |
| C-N | CC([NH])=O + CC(=O)NN1C[CH]CC1 | 94.2 |
| N-N | CC(=O)NC1CC[N]C1 + CC([NH])=O | 69.0 |
| C-N | CC(=O)NC1CCN([NH])C1 + C[C]=O | 75.0 |
| C-C | CC(=O)NC1CCN(N[C]=O)C1 + [CH3] | 87.3 |
| C-H | [CH2]C(=O)NC1CCN(NC(C)=O)C1 + [H] | 98.0 |
| N-H | CC(=O)[N]C1CCN(NC(C)=O)C1 + [H] | 107.5 |
| C-H | CC(=O)N[C]1CCN(NC(C)=O)C1 + [H] | 93.9 |
| C-H | CC(=O)NC1[CH]CN(NC(C)=O)C1 + [H] | 97.0 |
| C-H | CC(=O)NC1C[CH]N(NC(C)=O)C1 + [H] | 89.7 |
| N-H | CC(=O)[N]N1CCC(NC(C)=O)C1 + [H] | 81.0 |
| C-H | [CH2]C(=O)NN1CCC(NC(C)=O)C1 + [H] | 94.4 |
| C-H | CC(=O)NC1[CH]N(NC(C)=O)CC1 + [H] | 88.5 |

O=Cc1ncccc1C(=O)O

| bond | radicals formed | bond dissociation enthalpy (kcal/mol) |
| --- | --- | --- |
| C-C | [CH]=O + O=C(O)c1[c]nccc1 | 90.1 |
| C-C | O=Cc1[c]cccn1 + O=[C]O | 103.5 |
| C-H | O=[C]c1ncccc1C(=O)O + [H] | 88.3 |
| C-H | O=Cc1n[c]ccc1C(=O)O + [H] | 108.5 |
| C-H | O=Cc1nc[c]cc1C(=O)O + [H] | 113.9 |
| C-H | O=Cc1ncc[c]c1C(=O)O + [H] | 115.1 |
| O-H | [O]C(=O)c1cccnc1C=O + [H] | 111.9 |

COc1ccc2ccc(C=O)cc2n1

| bond | radicals formed | bond dissociation enthalpy (kcal/mol) |
| --- | --- | --- |
| C-O | [CH3] + [O]c1ccc2ccc(C=O)cc2n1 | 75.6 |
| C-O | C[O] + O=Cc1ccc2cc[c]nc2c1 | 105.6 |
| C-C | COc1ccc2cc[c]cc2n1 + [CH]=O | 99.4 |
| C-H | [CH2]Oc1ccc2ccc(C=O)cc2n1 + [H] | 98.7 |
| C-H | COc1[c]cc2ccc(C=O)cc2n1 + [H] | 114.7 |
| C-H | COc1c[c]c2ccc(C=O)cc2n1 + [H] | 113.1 |
| C-H | COc1ccc2[c]cc(C=O)cc2n1 + [H] | 112.9 |
| C-H | COc1ccc2c[c]c(C=O)cc2n1 + [H] | 114.9 |
| C-H | COc1ccc2ccc([C]=O)cc2n1 + [H] | 91.3 |
| C-H | COc1ccc2ccc(C=O)[c]c2n1 + [H] | 115.5 |

C=CC1CNC(=O)C1

| bond | radicals formed | bond dissociation enthalpy (kcal/mol) |
| --- | --- | --- |
| C-C | [CH]=C + O=C1C[CH]CN1 | 98.7 |
| C-H | [CH]=CC1CNC(=O)C1 + [H] | 111.4 |
| C-H | C=[C]C1CNC(=O)C1 + [H] | 108.5 |
| C-H | C=C[C]1CNC(=O)C1 + [H] | 83.0 |
| C-H | C=CC1[CH]NC(=O)C1 + [H] | 93.1 |
| N-H | C=CC1C[N]C(=O)C1 + [H] | 107.9 |
| C-H | C=CC1[CH]C(=O)NC1 + [H] | 96.2 |

COCNCF

| bond | radicals formed | bond dissociation enthalpy (kcal/mol) |
| --- | --- | --- |
| C-O | [CH3] + [O]CNCF | 83.8 |
| C-O | C[O] + [CH2]NCF | 83.1 |
| C-N | [CH2]OC + [NH]CF | 85.9 |
| C-N | COC[NH] + [CH2]F | 92.2 |
| C-F | [CH2]NCOC + [F] | 112.4 |
| C-H | [CH2]OCNCF + [H] | 97.1 |
| C-H | CO[CH]NCF + [H] | 94.5 |
| N-H | COC[N]CF + [H] | 100.3 |
| C-H | COCN[CH]F + [H] | 99.6 |